# Na8 clusters (from a machine-learned potential, ±0.5 kcal/mol), computed

| isomer | shape | neighbours per atom | mean bond (Å) | relative energy (kcal/mol) |
| --- | --- | --- | --- | --- |
| A | round | 4.5 | 3.54 | 0 |
| B | round | 4.2 | 3.51 | 1 |
| C | compact | 4.5 | 3.56 | 3 |
| D | compact | 4.2 | 3.54 | 3 |

Isomer A (Å):
8
Na8
Na     -2.407     -1.113      0.721
Na     -0.091      0.902      2.651
Na     -2.356      2.237      0.291
Na      1.329      2.680     -0.060
Na      2.234     -0.561      0.272
Na     -0.453      0.323     -1.986
Na      0.316     -2.454      2.545
Na     -0.000     -2.915     -1.132

Isomer B (Å):
atom,x,y,z
Na,2.159,-1.965,1.886
Na,-0.021,-2.305,-1.068
Na,1.994,1.564,1.485
Na,3.253,-3.360,-1.063
Na,-0.951,-0.495,1.708
Na,-0.057,1.239,-1.318
Na,2.365,-0.412,-2.916
Na,4.417,-0.086,-0.115

Isomer C (Å):
Na -0.292 2.232 -4.203
Na 1.001 1.422 -1.255
Na -1.394 -1.115 0.224
Na 1.457 0.446 1.858
Na -0.770 -1.095 -3.160
Na -3.129 1.172 -1.692
Na -1.268 4.229 -1.446
Na -1.710 2.179 1.270